## Tautomeric equilibria (computed, gas phase, 298.15 K, ±1.2 to 3 kJ/mol)

tautomer A	tautomer B	ΔH (A to B) (kJ/mol)	ΔG (A to B) (kJ/mol)
CC(O)=NC1(C)Cc2c(cccc2C(N)=O)S1	CC(=O)NC1(C)Cc2c(cccc2C(N)=O)S1	-52	-52
CC(=O)NC1(C)Cc2c(cccc2C(=N)O)S1	CC(=O)NC1(C)Cc2c(cccc2C(N)=O)S1	-54	-56
C=C(O)NC1(C)Cc2c(cccc2C(=N)O)S1	CC(=O)NC1(C)Cc2c(cccc2C(N)=O)S1	-162	-163
C=C(O)NC1(C)Cc2c(cccc2C(N)=O)S1	CC(=O)NC1(C)Cc2c(cccc2C(N)=O)S1	-112	-112
C=NC(O)=CC	C=NC(=O)CC	-50	-51
COC(O)=CC=CS(C)(=O)=O	COC(=O)CC=CS(C)(=O)=O	-72	-73